## Isomers of C11H22, computed (isolated molecules, 298.15 K, ±2 kJ/mol)

isomer,relative enthalpy (kJ/mol)
CC[C@H]1CCC[C@@H]1C(C)(C)C,0
CC(C)[C@H]1CCC[C@@H]1C(C)C,2